**Reaction energies (computed, isolated molecules, 298.15 K, ±2 kJ/mol)**

reaction	type	reaction enthalpy (kJ/mol)	Gibbs energy of reaction (kJ/mol)	log10 K
CP(C)C=CB(O)O + water (O) -> CP(C)CC(O)B(O)O	addition of water to the C=C bond	-29	17	-2.9
CP(C)C=CB(O)O + hydrogen ([H][H]) -> CP(C)CCB(O)O	hydrogenation of the C=C bond	-114	-78	13.6
CP(C)C=CB(O)O + bromine (BrBr) -> CP(C)C(Br)C(Br)B(O)O	addition of bromine to the C=C bond	-101	-54	9.5
CP(C)C=CB(O)O + chlorine (ClCl) -> CP(C=CB(O)O)CCl + hydrogen chloride (Cl)	chlorination of a saturated carbon	-105	-104	18.2
CS(=O)(=O)C=CB(O)O + hydrogen bromide (Br) -> CS(=O)(=O)C(Br)CB(O)O	addition of hydrogen bromide to the C=C bond	-62	-19	3.4
CS(=O)(=O)C=CB(O)O + hydrogen ([H][H]) -> CS(=O)(=O)CCB(O)O	hydrogenation of the C=C bond	-136	-100	17.6
CS(=O)(=O)C=CB(O)O + chlorine (ClCl) -> O=S(=O)(C=CB(O)O)CCl + hydrogen chloride (Cl)	chlorination of a saturated carbon	-88	-90	15.8
CS(=O)(=O)C=CB(O)O + 1,3-butadiene (C=CC=C) -> CS(=O)(=O)C1CC=CCC1B(O)O	Diels-Alder reaction with 1,3-butadiene	-164	-102	17.9
CS(=O)C=CB(O)O + hydrogen bromide (Br) -> CS(=O)CC(Br)B(O)O	addition of hydrogen bromide to the C=C bond	-62	-16	2.9
CS(=O)C=CB(O)O + 1,3-butadiene (C=CC=C) -> CS(=O)C1CC=CCC1B(O)O	Diels-Alder reaction with 1,3-butadiene	-158	-95	16.7
CS(=O)C=CB(O)O + hydrogen ([H][H]) -> CS(=O)CCB(O)O	hydrogenation of the C=C bond	-129	-93	16.3
CS(=O)C=CB(O)O + water (O) -> CS(=O)C(O)CB(O)O	addition of water to the C=C bond	-55	-7	1.2